# Reaction enthalpies from bond strengths (computed, isolated molecules, 298.15 K, bond dissociation enthalpies in kcal/mol, machine-learned potential, ±0.5 kcal/mol)

CCC1CCOC1 + OO → CCC1COCC1O + O: ΔH -64.8 kcal/mol
  broken: C-H in CCC1CCOC1 98.1, O-O in OO 50.1
  formed: C-O in CCC1COCC1O 94.4, H-O in O 118.6

CCC(Cl)C=O + N → NC(Cl)C=O + CC: ΔH 5.1 kcal/mol
  broken: C-C in CCC(Cl)C=O 79.3, N-H in N 107.2
  formed: C-N in NC(Cl)C=O 80.4, C-H in CC 101.0

CSc1nc(C=O)co1 + O → CSc1nc(C(=O)O)co1 + [H][H]: ΔH -3.5 kcal/mol
  broken: C-H in CSc1nc(C=O)co1 91.6, O-H in O 118.6
  formed: C-O in CSc1nc(C(=O)O)co1 109.6, H-H in [H][H] 104.1

C=C(OC(C)=O)C1CO1 + ClCl → C=C(Cl)OC(C)=O + ClC1CO1: ΔH -16.7 kcal/mol
  broken: C-C in C=C(OC(C)=O)C1CO1 108.2, Cl-Cl in ClCl 57.8
  formed: C-Cl in C=C(Cl)OC(C)=O 93.5, C-Cl in ClC1CO1 89.2